**Heats of reaction (calculated, isolated molecules, 298.15 K, machine-learned potential, ±2 kJ/mol)**

{"reaction": "NC(=S)CC=O + OO (hydrogen peroxide) ⇌ NC(=S)CC(=O)O + O (water)", "type": "oxidation of the C(=O)-H group with hydrogen peroxide", "delta_h_kj_per_mol": -370.9, "delta_g_kj_per_mol": -365.1}